# Computed electron affinities of radicals (isolated molecules, 298.15 K, from a machine-learned potential, ±1.8 kJ/mol)

radical,anion,electron affinity (kJ/mol)
[S]C1CCCSC1,[S-]C1CCCSC1,228